# Tautomers (calculated, isolated molecules, 298.15 K, ±1.9 kJ/mol)

| tautomer A | tautomer B | ΔH (A to B) (kJ/mol) | ΔG (A to B) (kJ/mol) |
| --- | --- | --- | --- |
| NN1CCC=C1O | NN1CCCC1=O | -101 | -104 |
| O=C1CC(=C(O)O)CN1Br | O=C(O)C1CC(=O)N(Br)C1 | -101 | -96 |
| OC1=CC(=C(O)O)CN1Br | O=C(O)C1CC(=O)N(Br)C1 | -175 | -172 |
| O=C(O)C1C=C(O)N(Br)C1 | O=C(O)C1CC(=O)N(Br)C1 | -89 | -89 |